Conformers of O=[N+]([O-])c1ccc(/C=C\C=C\c2ccco2)cc1, calculated (gas phase, atoms numbered as in the SMILES, hydrogens last, from a machine-learned potential, ±0.1 kcal/mol):

conformer	shape	ΔE (kcal/mol)
1	O1-N2-C4-C5 1°; C6-C7-C8-C9 -39°; C8-C9-C10-C11 175°; C10-C11-C12-C13 180°	0.00
2	O1-N2-C4-C5 -180°; C6-C7-C8-C9 142°; C8-C9-C10-C11 176°; C10-C11-C12-C13 1°	1.27